**Tautomeric equilibria, calculated (gas phase, 298.15 K, from a machine-learned potential, ±0.02 eV)**

| tautomer A | tautomer B | ΔH (A to B) (eV) | ΔG (A to B) (eV) |
| --- | --- | --- | --- |
| OC1=CC(c2ccccc2)CO1 | O=C1CC(c2ccccc2)CO1 | -1.020 | -1.004 |